Calculated conformers (isolated molecules, atoms numbered as in the SMILES, hydrogens last, from a machine-learned potential, ±0.1 kcal/mol)

CC(=O)OCC(=O)/C=C/CCN

conformer	shape	energy above the lowest (kcal/mol)
1	C1-C2-O4-C5 -173°; C2-O4-C5-C6 73°; O4-C5-C6-O7 3°; C5-C6-C8-C9 177°; C8-C9-C10-C11 109°	0.00
2	C1-C2-O4-C5 172°; C2-O4-C5-C6 -75°; O4-C5-C6-O7 0°; C5-C6-C8-C9 2°; C8-C9-C10-C11 127°	0.31
3	C1-C2-O4-C5 173°; C2-O4-C5-C6 -75°; O4-C5-C6-O7 -1°; C5-C6-C8-C9 -2°; C8-C9-C10-C11 111°	0.49
4	C1-C2-O4-C5 177°; C2-O4-C5-C6 -63°; O4-C5-C6-O7 158°; C5-C6-C8-C9 -16°; C8-C9-C10-C11 -114°	0.98
5	C1-C2-O4-C5 173°; C2-O4-C5-C6 -75°; O4-C5-C6-O7 0°; C5-C6-C8-C9 1°; C8-C9-C10-C11 -117°	1.08

C=C[C@@H]1C=C[C@@H](S)C=C1

conformer	shape	energy above the lowest (kcal/mol)
1	C1-C2-C3-C4 -117°; C5-C6-S7-H17 62°	0.00
2	C1-C2-C3-C4 13°; C5-C6-S7-H17 63°	0.75
3	C1-C2-C3-C4 -119°; C5-C6-S7-H17 -164°	1.58
4	C1-C2-C3-C4 12°; C5-C6-S7-H17 -165°	2.32

N[C@]12C[C@H]1[C@](F)(B(O)O)[C@H](F)O2

conformer	shape	energy above the lowest (kcal/mol)
1	H13-N1-C2-C3 159°; C4-C5-B7-O8 -69°; C5-B7-O8-H18 -12°; C5-B7-O9-H19 4°	0.00
2	H13-N1-C2-C3 -80°; C4-C5-B7-O8 170°; C5-B7-O8-H18 179°; C5-B7-O9-H19 -177°	4.23

N[C@]12C[C@H]1[C@](F)(B(O)O)[C@@H](F)O2

conformer	shape	energy above the lowest (kcal/mol)
1	H13-N1-C2-C3 157°; C4-C5-B7-O8 -58°; C5-B7-O8-H18 -180°; C5-B7-O9-H19 1°	0.00
2	H13-N1-C2-C3 157°; C4-C5-B7-O8 -68°; C5-B7-O8-H18 -4°; C5-B7-O9-H19 3°	2.10
3	H13-N1-C2-C3 159°; C4-C5-B7-O8 -64°; C5-B7-O8-H18 180°; C5-B7-O9-H19 -179°	6.43
4	H13-N1-C2-C3 -81°; C4-C5-B7-O8 -63°; C5-B7-O8-H18 178°; C5-B7-O9-H19 -179°	9.95

N[C@]12C[C@H]1[C@@](F)(B(O)O)[C@@H](F)O2

conformer	shape	energy above the lowest (kcal/mol)
1	H13-N1-C2-C3 158°; C4-C5-B7-O8 -132°; C5-B7-O8-H18 1°; C5-B7-O9-H19 -180°	0.00
2	H13-N1-C2-C3 -80°; C4-C5-B7-O8 -99°; C5-B7-O8-H18 -6°; C5-B7-O9-H19 11°	0.30
3	H13-N1-C2-C3 -80°; C4-C5-B7-O8 15°; C5-B7-O8-H18 177°; C5-B7-O9-H19 -180°	4.82
4	H13-N1-C2-C3 122°; C4-C5-B7-O8 16°; C5-B7-O8-H18 176°; C5-B7-O9-H19 -179°	8.51

CC(=O)CC1=CCC[C@H]1C1CCC1

conformer	shape	energy above the lowest (kcal/mol)
1	C1-C2-C4-C5 -50°; C2-C4-C5-C6 111°; C8-C9-C10-C11 -60°	0.00
2	C1-C2-C4-C5 -70°; C2-C4-C5-C6 116°; C8-C9-C10-C11 59°	0.22
3	C1-C2-C4-C5 48°; C2-C4-C5-C6 -101°; C8-C9-C10-C11 -164°	0.26
4	C1-C2-C4-C5 68°; C2-C4-C5-C6 -95°; C8-C9-C10-C11 50°	0.71
5	C1-C2-C4-C5 178°; C2-C4-C5-C6 116°; C8-C9-C10-C11 59°	0.82